Bond dissociation enthalpies (computed, isolated molecules, 298.15 K, some bonds left out, machine-learned potential, ±2 kJ/mol)

C1SCC2CCC2CS1:

bond: radicals formed | bond dissociation enthalpy (kJ/mol)
C-H: [CH]1SCC2CCC2CS1 + [H] (hydrogen atom) | 368.7
C-H: [CH]1SCSCC2CCC12 + [H] (hydrogen atom) | 390.3
C-H: C1SC[C]2CCC2CS1 + [H] (hydrogen atom) | 396.2
C-H: [CH]1CC2CSCSCC12 + [H] (hydrogen atom) | 416.1

Clc1noc(Br)n1:

C-Br: Clc1n[c]on1 + [Br] (bromine atom) | 351.3
C-Cl: [Cl] (chlorine atom) + Brc1n[c]no1 | 414.0

CC(=O)OCOC=CN:

C-O: [CH2]OC(C)=O + NC=C[O] | 221.6
N-H: CC(=O)OCOC=C[NH] + [H] (hydrogen atom) | 358.5
C-O: CC([O])=O + [CH2]OC=CN | 377.5
C-C: [CH3] (methyl radical) + NC=COCO[C]=O | 396.4
C-O: C[C]=O (acetyl radical) + NC=COC[O] | 409.1
C-O: CC(=O)OC[O] + [CH]=CN | 414.3
C-H: [CH2]C(=O)OCOC=CN + [H] (hydrogen atom) | 416.3
C-H: CC(=O)O[CH]OC=CN + [H] (hydrogen atom) | 419.1
C-N: [CH]=COCOC(C)=O + [NH2] (amino radical) | 432.6
C-H: CC(=O)OCOC=[C]N + [H] (hydrogen atom) | 454.0
C-H: CC(=O)OCO[C]=CN + [H] (hydrogen atom) | 466.0

CN(C)C1CCCC1C(=O)N=[N+]=[N-]:

C-N: C[N]C + [N-]=[N+]=NC(=O)C1[CH]CCC1 | 322.0
C-N: [CH3] (methyl radical) + C[N]C1CCCC1C(=O)N=[N+]=[N-] | 328.4
C-N: CN(C)C1CCCC1[C]=O + [N]=[N+]=[N-] | 329.2
C-C: CN(C)C1[CH]CCC1 + [N-]=[N+]=N[C]=O | 370.8
C-H: CN(C)[C]1CCCC1C(=O)N=[N+]=[N-] + [H] (hydrogen atom) | 375.5
C-H: CN(C)C1CCC[C]1C(=O)N=[N+]=[N-] + [H] (hydrogen atom) | 376.3
C-H: [CH2]N(C)C1CCCC1C(=O)N=[N+]=[N-] + [H] (hydrogen atom) | 386.5
C-H: CN(C)C1C[CH]CC1C(=O)N=[N+]=[N-] + [H] (hydrogen atom) | 407.0
C-H: CN(C)C1CC[CH]C1C(=O)N=[N+]=[N-] + [H] (hydrogen atom) | 407.2
C-H: CN(C)C1[CH]CCC1C(=O)N=[N+]=[N-] + [H] (hydrogen atom) | 413.9

N#CCF:

C-H: N#C[CH]F + [H] (hydrogen atom) | 388.3
C-F: [CH2]C#N + [F] (fluorine atom) | 412.9
C-C: [C]#N + [CH2]F | 482.7

C#CC1COC(C=O)C1:

C-C: C#CC1C[CH]OC1 + [CH]=O (formyl radical) | 324.5
C-H: C#CC1CO[C](C=O)C1 + [H] (hydrogen atom) | 331.0
C-H: C#C[C]1COC(C=O)C1 + [H] (hydrogen atom) | 364.5
C-H: C#CC1COC([C]=O)C1 + [H] (hydrogen atom) | 376.2
C-H: C#CC1[CH]OC(C=O)C1 + [H] (hydrogen atom) | 398.3
C-H: C#CC1[CH]C(C=O)OC1 + [H] (hydrogen atom) | 416.2
C-C: [C]#C + O=CC1C[CH]CO1 | 514.2
C-H: [C]#CC1COC(C=O)C1 + [H] (hydrogen atom) | 559.0

CC(=O)NC=CC(C=O)c1ccccc1:

C-C: CC(=O)NC=C[CH]c1ccccc1 + [CH]=O (formyl radical) | 257.1
C-H: CC(=O)NC=C[C](C=O)c1ccccc1 + [H] (hydrogen atom) | 297.0
C-C: CC(=O)NC=C[CH]C=O + [c]1ccccc1 (phenyl radical) | 317.9
C-N: C[C]=O (acetyl radical) + [NH]C=CC(C=O)c1ccccc1 | 359.6
C-C: [CH]=CNC(C)=O + O=C[CH]c1ccccc1 | 361.3
C-C: [CH3] (methyl radical) + O=[C]NC=CC(C=O)c1ccccc1 | 377.3
C-H: CC(=O)NC=CC([C]=O)c1ccccc1 + [H] (hydrogen atom) | 380.1
N-H: CC(=O)[N]C=CC(C=O)c1ccccc1 + [H] (hydrogen atom) | 407.2
C-H: [CH2]C(=O)NC=CC(C=O)c1ccccc1 + [H] (hydrogen atom) | 421.1
C-H: CC(=O)NC=CC(C=O)c1[c]cccc1 + [H] (hydrogen atom) | 469.6
C-H: CC(=O)NC=[C]C(C=O)c1ccccc1 + [H] (hydrogen atom) | 470.3
C-H: CC(=O)N[C]=CC(C=O)c1ccccc1 + [H] (hydrogen atom) | 471.0
C-H: CC(=O)NC=CC(C=O)c1c[c]ccc1 + [H] (hydrogen atom) | 471.8
C-H: CC(=O)NC=CC(C=O)c1cc[c]cc1 + [H] (hydrogen atom) | 473.2
C-N: CC([NH])=O + [CH]=CC(C=O)c1ccccc1 | 474.7

CC(C)c1ccc(C(C)(C)C)cc1:

C-C: C[C](C)c1ccc(C(C)C)cc1 + [CH3] (methyl radical) | 318.0
C-C: [CH3] (methyl radical) + C[CH]c1ccc(C(C)(C)C)cc1 | 319.6
C-C: CC(C)c1cc[c]cc1 + C[C](C)C (tert-butyl radical) | 411.8
C-C: C[CH]C (isopropyl radical) + CC(C)(C)c1cc[c]cc1 | 422.5
C-H: [CH2]C(C)c1ccc(C(C)(C)C)cc1 + [H] (hydrogen atom) | 424.7
C-H: [CH2]C(C)(C)c1ccc(C(C)C)cc1 + [H] (hydrogen atom) | 426.8
C-H: CC(C)c1c[c]c(C(C)(C)C)cc1 + [H] (hydrogen atom) | 464.5
C-H: CC(C)c1[c]cc(C(C)(C)C)cc1 + [H] (hydrogen atom) | 466.9